**Reaction enthalpies from bond strengths, computed (isolated molecules, 298.15 K, bond dissociation enthalpies in kcal/mol, ±0.5 kcal/mol)**

COC(=N)CS(C)(=O)=O + S → CS(=O)(=O)CC(=N)S + CO
Broken: C-O in COC(=N)CS(C)(=O)=O 99.0, S-H in S 90.9
Formed: C-S in CS(=O)(=O)CC(=N)S 77.7, O-H in CO 104.7
ΔH = 189.9 - 182.4 = 7.5 kcal/mol

COC(=O)c1cccc(NC[N+](=O)[O-])c1 + C → COC(C)=O + O=[N+]([O-])CNc1ccccc1
Broken: C-C in COC(=O)c1cccc(NC[N+](=O)[O-])c1 107.8, C-H in C 104.7
Formed: C-C in COC(C)=O 94.5, C-H in O=[N+]([O-])CNc1ccccc1 112.8
ΔH = 212.5 - 207.3 = 5.2 kcal/mol

Sc1coc(S)n1 + C → Cc1coc(S)n1 + S
Broken: C-S in Sc1coc(S)n1 93.4, C-H in C 104.7
Formed: C-C in Cc1coc(S)n1 112.0, S-H in S 90.9
ΔH = 198.1 - 202.9 = -4.8 kcal/mol